Computed forces (eV/Å, ±0.009) and positions (Å), a distorted molecule. Atoms in the order of the SMILES, hydrogens last

**CC(=O)C[C@H](O)C(=O)Cc1ccc(C)cc1**

Energy above the relaxed shape: 2.354 eV

{"atoms": ["C", "C", "O", "C", "C", "O", "C", "O", "C", "C", "C", "C", "C", "C", "C", "C", "H", "H", "H", "H", "H", "H", "H", "H", "H", "H", "H", "H", "H", "H", "H", "H"],
 "forces": [[0.299, 1.055, -0.935], [2.447, -3.044, 10.317], [-1.543, 0.676, -8.174], [-1.89, 2.909, -3.336], [2.086, -1.422, -1.701], [-1.242, 1.114, 1.807], [-1.094, -1.31, 0.768], [0.45, 0.706, -0.361], [-1.778, 2.111, -0.636], [-1.297, -0.593, 0.611], [-1.927, -0.676, 0.623], [5.531, 1.081, 0.335], [-7.403, -1.379, -1.696], [0.479, 2.845, 1.213], [1.818, -0.265, 2.17], [1.561, 1.991, -5.313], [0.159, 0.55, -0.711], [-0.271, 0.064, 0.948], [-0.524, -0.653, -0.554], [0.345, 0.476, 0.318], [-0.305, -1.694, 1.383], [0.475, 0.727, 0.771], [0.577, -1.134, -0.827], [-0.195, -0.753, 0.89], [1.165, -0.478, -0.592], [0.216, 0.064, 0.111], [-0.334, 0.18, -0.726], [0.18, -1.071, -0.146], [1.489, -0.43, -0.573], [0.659, -0.77, 0.812], [-0.28, -0.12, 0.046], [0.152, -0.762, 3.158]],
 "positions": [[1.338, -3.487, -1.187], [0.258, -2.493, -1.836], [0.031, -2.466, -2.937], [-0.468, -1.791, -0.703], [-1.755, -1.049, -1.383], [-1.288, -0.159, -2.415], [-2.51, -0.321, -0.348], [-3.213, -0.993, 0.405], [-2.319, 1.131, -0.202], [-1.017, 1.432, 0.435], [-0.822, 1.148, 1.771], [0.339, 1.354, 2.388], [1.601, 1.875, 1.629], [2.842, 2.069, 2.271], [1.271, 2.162, 0.266], [0.009, 1.912, -0.252], [0.88, -4.233, -0.498], [1.872, -3.946, -2.053], [2.043, -2.858, -0.579], [0.184, -1.028, -0.322], [-0.842, -2.353, 0.08], [-2.392, -1.845, -1.866], [-0.819, -0.631, -3.07], [-2.315, 1.65, -1.202], [-3.202, 1.529, 0.397], [-1.674, 0.736, 2.31], [0.512, 1.099, 3.452], [2.862, 3.14, 2.643], [3.602, 2.008, 1.552], [2.914, 1.437, 3.112], [2.061, 2.561, -0.373], [-0.116, 2.17, -1.443]]}